## Bond lengths and angles (calculated, gas phase, atoms numbered as in the SMILES, hydrogens last)

### O=C(NC1Oc2nonc2O1)c1ccncn1

bond: length (Å)
O1=C2: 1.211
C2-N3: 1.369
N3-C4: 1.391
C4-O5: 1.458
O5-C6: 1.342
C6:N7: 1.286
N7:O8: 1.411
O8:N9: 1.411
N9:C10: 1.286
C10-O11: 1.342
C2-C12: 1.503
C12:C13: 1.384
C13:C14: 1.388
C14:N15: 1.334
N15:C16: 1.332
C16:N17: 1.332
O11-C4: 1.459
N17:C12: 1.335
C10:C6: 1.397

angle: value (degrees)
O1-C2-N3: 124.6
O1-C2-C12: 122.2
N3-C2-C12: 113.2
C2-N3-C4: 121.7
N3-C4-O5: 110.5
N3-C4-O11: 110.5
O5-C4-O11: 107.5
C4-O5-C6: 104.7
O5-C6-N7: 137.4
O5-C6-C10: 110.9
N7-C6-C10: 111.7
C6-N7-O8: 102.1
N7-O8-N9: 112.5
O8-N9-C10: 102.1

### CC(=O)C/C=C/C=C/Br

bond: length (Å)
C1-C2: 1.506
C2=O3: 1.209
C2-C4: 1.520
C4-C5: 1.491
C5=C6: 1.339
C6-C7: 1.452
C7=C8: 1.335
C8-Br9: 1.878

angle: value (degrees)
C1-C2-O3: 122.2
C1-C2-C4: 115.9
O3-C2-C4: 121.9
C2-C4-C5: 113.4
C4-C5-C6: 123.6
C5-C6-C7: 123.2
C6-C7-C8: 122.2
C7-C8-Br9: 122.7

### CC(=O)C/C=C/C=C\Br

bond: length (Å)
C1-C2: 1.506
C2=O3: 1.210
C2-C4: 1.520
C4-C5: 1.491
C5=C6: 1.339
C6-C7: 1.449
C7=C8: 1.336
C8-Br9: 1.884

angle: value (degrees)
C1-C2-O3: 122.2
C1-C2-C4: 115.8
O3-C2-C4: 121.9
C2-C4-C5: 113.5
C4-C5-C6: 123.4
C5-C6-C7: 122.7
C6-C7-C8: 126.6
C7-C8-Br9: 123.8